**Proton affinities of CC(C)(C)C1CCCC(C(N)=O)C1, calculated (isolated molecules, 298.15 K, from a machine-learned potential, ±0.02 eV)**

ion formed,atom,proton affinity (eV)
CC(C)(C)C1CCCC(C(N)=[OH+])C1,O,9.346